Geometry, computed (isolated molecules, Å, at the energy minimum):

41
C14H20ClN3O2S
H -2.577 -2.023 -0.382
O -1.353 -4.129 -0.257
H -2.481 1.592 1.002
H 3.231 6.519 -1.009
H 1.032 1.172 0.255
N 2.163 6.128 0.723
H 0.059 -6.213 0.379
H 2.697 4.310 -2.048
H -0.175 0.101 2.147
N 1.571 3.649 -0.448
H -2.325 0.948 2.628
H -0.496 1.784 -0.376
O 0.147 -0.922 -0.647
H 1.034 5.477 2.319
H -0.673 -1.807 1.014
H 0.683 -0.894 -3.150
C 2.620 5.792 -0.493
C 0.023 1.469 0.527
C -0.826 -0.933 0.368
C 1.076 -1.758 -2.622
H 1.665 -3.306 -0.591
H -3.010 -1.275 1.893
H 2.078 -1.516 -2.266
C 0.571 -5.276 0.575
H 1.621 -5.366 0.304
C -2.287 -1.021 -0.085
C 1.118 3.980 0.754
H 1.132 -2.604 -3.304
C 2.325 4.569 -1.066
S 0.126 2.866 1.673
C 0.178 -2.083 -1.454
N 0.673 -3.230 -0.729
C 1.417 5.227 1.337
H -0.828 -2.339 -1.785
C -0.138 -4.175 -0.174
C -0.724 0.347 1.235
H -4.061 -0.248 0.917
H 0.500 -5.069 1.642
C -3.024 -0.491 1.131
C -2.188 0.712 1.575
Cl -2.575 0.034 -1.510
SMILES: CC(=O)N[C@H](C)O[C@H]1[C@@H](CSc2cnccn2)CC[C@H]1Cl

11
C2H3BN2O2S
N 0.515 -1.066 2.476
C 0.068 0.172 2.425
H -0.648 1.437 -2.627
B -0.108 0.117 -1.271
O -0.546 1.331 -1.680
H 0.113 -0.798 -3.012
O 0.208 -0.940 -2.070
S 0.624 -1.602 0.931
H -0.086 0.728 3.337
C 0.062 -0.126 0.268
N -0.200 0.746 1.223
SMILES: OB(O)c1ncns1

30
C8H16N2O4
C -0.900 0.856 0.136
H -0.916 -1.594 -1.303
H 1.106 -3.426 -0.722
N 1.495 -2.523 -0.976
H -1.153 -0.701 1.617
H -1.700 3.010 -1.242
O -1.053 2.465 -1.702
H 3.348 -2.513 -1.389
C 0.870 -1.519 -0.121
H -0.321 1.687 2.295
C -1.328 1.136 -1.312
O -1.224 2.101 2.226
C -1.679 1.864 1.005
H -2.431 -0.636 0.423
H 1.211 0.023 2.011
C 0.638 0.974 0.264
H 1.164 -0.007 -1.598
H 1.939 1.454 1.783
H -2.392 0.912 -1.404
H 1.151 -1.713 0.924
H 0.920 1.945 -0.143
H -0.788 0.499 -2.006
N 1.058 0.968 1.684
C -0.641 -1.648 -0.249
C 1.340 -0.129 -0.529
O 2.871 -2.636 -0.566
O -2.692 2.386 0.601
C -1.350 -0.556 0.551
H -0.961 -2.627 0.114
H 2.417 -0.048 -0.371
SMILES: N[C@H]1C[C@H](NO)CC[C@@]1(CO)C(=O)O